# Calculated reaction enthalpies from bond strengths (gas phase, 298.15 K, bond dissociation enthalpies in kcal/mol, machine-learned potential, ±0.5 kcal/mol)

C#CCCC(C)S(C)(=O)=O + C → CS(C)(=O)=O + C#CCCCC; broken S-C in C#CCCC(C)S(C)(=O)=O 71.3, C-H in C 104.7; formed S-C in CS(C)(=O)=O 72.3, C-H in C#CCCCC 98.8; ΔH 176.0 - 171.1 = 4.9 kcal/mol